## Calculated electron affinities of radicals (isolated molecules, 298.15 K, machine-learned potential, ±0.8 kcal/mol)

| radical | anion | electron affinity (kcal/mol) |
| --- | --- | --- |
| C=CC12CNCC([N]C)CC1NCN2CN(C)C | C=CC12CNCC([N-]C)CC1NCN2CN(C)C | 27.4 |
| C=CC12C[N]CC(NC)CC1NCN2CN(C)C | C=CC12C[N-]CC(NC)CC1NCN2CN(C)C | 27.5 |
| C=CC12CNCC(NC)CC1[N]CN2CN(C)C | C=CC12CNCC(NC)CC1[N-]CN2CN(C)C | 30.5 |
| C=CC1[C](C(=O)O)C1(CC(=O)c1ccccc1)Sc1cnno1 | C=CC1[C-](C(=O)O)C1(CC(=O)c1ccccc1)Sc1cnno1 | 64.0 |
| C=CC12CCCNC1(C(C[O])NC(=O)c1ccccc1)CCC2 | C=CC12CCCNC1(C(C[O-])NC(=O)c1ccccc1)CCC2 | 65.9 |
| C=CC12CCCNC1(C(CO)[N]C(=O)c1ccccc1)CCC2 | C=CC12CCCNC1(C(CO)[N-]C(=O)c1ccccc1)CCC2 | 74.7 |
| C=CC1C(C(=O)O)C1([CH]C(=O)c1ccccc1)Sc1cnno1 | C=CC1C(C(=O)O)C1([CH-]C(=O)c1ccccc1)Sc1cnno1 | 81.2 |
| C=CC1C(C([O])=O)C1(CC(=O)c1ccccc1)Sc1cnno1 | C=CC1C(C(=O)[O-])C1(CC(=O)c1ccccc1)Sc1cnno1 | 94.8 |